**Calculated proton affinities (gas phase, 298.15 K, ±2 kJ/mol)**

**O=C(O)c1ccc2cccc(S)c2c1**

ion formed                    atom  proton affinity (kJ/mol)
OC(=[OH+])c1ccc2cccc(S)c2c1   O     843.8
O=C(O)c1ccc2cccc([SH2+])c2c1  S     799.9

**C=CC(OC=N)c1ccncc1**

ion formed               atom  proton affinity (kJ/mol)
C=CC(OC=N)c1cc[nH+]cc1   N     958.1
C=CC(OC=[NH2+])c1ccncc1  N     920.1
C=CC([OH+]C=N)c1ccncc1   O     769.0

**NC(=O)C(O)C(=O)CF**

ion formed             atom  proton affinity (kJ/mol)
NC(=[OH+])C(O)C(=O)CF  O     860.7
NC(=O)C(O)C(=[OH+])CF  O     773.2

**O=C1CCC(F)CC1**

ion formed         atom  proton affinity (kJ/mol)
[OH+]=C1CCC(F)CC1  O     825.0

**CSc1cc(C(F)(F)F)nc(C(N)=O)n1**

ion formed                        atom  proton affinity (kJ/mol)
CSc1cc(C(F)(F)F)[nH+]c(C(N)=O)n1  N     907.9
CSc1cc(C(F)(F)F)nc(C(N)=O)[nH+]1  N     904.4
CSc1cc(C(F)(F)F)nc(C(N)=[OH+])n1  O     898.3
C[SH+]c1cc(C(F)(F)F)nc(C(N)=O)n1  S     766.1

**COC1CCN(C#N)C(=O)C1**

ion formed               atom  proton affinity (kJ/mol)
COC1CCN(C#[NH+])C(=O)C1  N     844.5
COC1CCN(C#N)C(=[OH+])C1  O     844.4
C[OH+]C1CCN(C#N)C(=O)C1  O     770.5